Reaction energies (computed, gas phase, 298.15 K, from a machine-learned potential, ±0.03 eV)

reaction: reaction enthalpy (eV) | Gibbs energy of reaction (eV)
- C=CC1COOO1 + bromine (BrBr) ⇌ BrCC(Br)C1COOO1: -1.204 | -0.704
- C=CNC(O)C=C + hydrogen bromide (Br) ⇌ C=CNC(O)C(C)Br: -0.878 | -0.403
- C=CS(=O)(=O)CCc1ccncc1 + nitric acid (O[N+](=O)[O-]) ⇌ C=CS(=O)(=O)CCc1ccnc([N+](=O)[O-])c1 + water (O): -1.206 | -1.157
- CCc1cccc(NCC(C)C)c1 + chlorine (ClCl) ⇌ CCc1cccc(NCC(C)C)c1Cl + hydrogen chloride (Cl): -1.353 | -1.317